## Proton affinities (computed, gas phase, 298.15 K, ±0.5 kcal/mol)

### C#CCC(=O)Br

ion formed,atom,proton affinity (kcal/mol)
C#CCC(=[OH+])Br,O,180.2

### CCC(=O)S

ion formed,atom,proton affinity (kcal/mol)
CCC(=[OH+])S,O,193.5

### ClCc1cccnc1

ion formed,atom,proton affinity (kcal/mol)
ClCc1ccc[nH+]c1,N,220.5

### CC(=O)NCCCCCC#N

ion formed,atom,proton affinity (kcal/mol)
CC(=[OH+])NCCCCCC#N,O,222.7
CC(=O)NCCCCCC#[NH+],N,200.0

### CC(C)C(C)CCS

ion formed,atom,proton affinity (kcal/mol)
CC(C)C(C)CC[SH2+],S,193.6

### C=CC1CCC(C#CC)C1=O

ion formed,atom,proton affinity (kcal/mol)
C=CC1CCC(C#CC)C1=[OH+],O,203.6

### CC(=O)N1CC(C(C)(C)C)CC1=O

ion formed,atom,proton affinity (kcal/mol)
CC(=[OH+])N1CC(C(C)(C)C)CC1=O,O,215.1
CC(=O)N1CC(C(C)(C)C)CC1=[OH+],O,214.7